# Calculated conformers (gas phase, atoms numbered as in the SMILES, hydrogens last, machine-learned potential, ±0.4 kJ/mol)

## Cn1c(COc2nnc[nH]2)nc2ccccc21

conformer,shape,ΔE (kJ/mol)
1,N2-C3-C4-O5 116°; C3-C4-O5-C6 -75°; C4-O5-C6-N7 -11°,0.0
2,N2-C3-C4-O5 -110°; C3-C4-O5-C6 73°; C4-O5-C6-N7 10°,0.6
3,N2-C3-C4-O5 -114°; C3-C4-O5-C6 71°; C4-O5-C6-N7 9°,0.8
4,N2-C3-C4-O5 -82°; C3-C4-O5-C6 115°; C4-O5-C6-N7 -2°,2.3
5,N2-C3-C4-O5 76°; C3-C4-O5-C6 79°; C4-O5-C6-N7 158°; hydrogen bond N10-H···N11 2.04 Å,4.1

## Cn1c(F)c(O[C@@H]2CC[C@@H](CCO)C2)c(C(F)F)c1C(N)=O

conformer,shape,ΔE (kJ/mol)
1,C3-C5-O6-C7 52°; C5-O6-C7-C8 170°; C9-C10-C11-C12 177°; C10-C11-C12-O13 53°; C11-C12-O13-H36 59°,0.0
2,C3-C5-O6-C7 -15°; C5-O6-C7-C8 -67°; C9-C10-C11-C12 -62°; C10-C11-C12-O13 -60°; C11-C12-O13-H36 -179°,0.3
3,C3-C5-O6-C7 6°; C5-O6-C7-C8 -174°; C9-C10-C11-C12 -168°; C10-C11-C12-O13 -65°; C11-C12-O13-H36 -178°,2.6
4,C3-C5-O6-C7 110°; C5-O6-C7-C8 -70°; C9-C10-C11-C12 -63°; C10-C11-C12-O13 -62°; C11-C12-O13-H36 178°,4.5
5,C3-C5-O6-C7 110°; C5-O6-C7-C8 -73°; C9-C10-C11-C12 -177°; C10-C11-C12-O13 178°; C11-C12-O13-H36 179°,4.7

## Cn1c(F)c(O[C@@H]2CC[C@H](CCO)C2)c(C(F)F)c1C(N)=O

conformer,shape,ΔE (kJ/mol)
1,C3-C5-O6-C7 -20°; C5-O6-C7-C8 -66°; C9-C10-C11-C12 61°; C10-C11-C12-O13 60°; C11-C12-O13-H36 179°,0.0
2,C3-C5-O6-C7 -54°; C5-O6-C7-C8 -63°; C9-C10-C11-C12 62°; C10-C11-C12-O13 -179°; C11-C12-O13-H36 -59°,0.5
3,C3-C5-O6-C7 21°; C5-O6-C7-C8 177°; C9-C10-C11-C12 175°; C10-C11-C12-O13 -179°; C11-C12-O13-H36 -178°,1.9
4,C3-C5-O6-C7 28°; C5-O6-C7-C8 177°; C9-C10-C11-C12 62°; C10-C11-C12-O13 59°; C11-C12-O13-H36 65°,5.4
5,C3-C5-O6-C7 21°; C5-O6-C7-C8 -178°; C9-C10-C11-C12 -178°; C10-C11-C12-O13 -62°; C11-C12-O13-H36 69°,7.2

## Cn1c(F)ccc1CCO

conformer,shape,ΔE (kJ/mol)
1,C6-C7-C8-C9 90°; C7-C8-C9-O10 -60°; C8-C9-O10-H20 50°,0.0
2,C6-C7-C8-C9 -54°; C7-C8-C9-O10 -58°; C8-C9-O10-H20 61°,4.0
3,C6-C7-C8-C9 94°; C7-C8-C9-O10 67°; C8-C9-O10-H20 -175°,5.0
4,C6-C7-C8-C9 94°; C7-C8-C9-O10 176°; C8-C9-O10-H20 175°,7.0
5,C6-C7-C8-C9 95°; C7-C8-C9-O10 -179°; C8-C9-O10-H20 -65°,9.0